Reaction enthalpies from bond strengths, computed (gas phase, 298.15 K, bond dissociation enthalpies in kJ/mol, machine-learned potential, ±2 kJ/mol):

O=C(Cc1ccccc1)Nc1cccc(Br)c1 + hydrogen sulfide, S -> O=C(Cc1ccccc1)Nc1cccc(S)c1 + hydrogen bromide, Br; broken C-Br in O=C(Cc1ccccc1)Nc1cccc(Br)c1 343, S-H in hydrogen sulfide, S 380; formed C-S in O=C(Cc1ccccc1)Nc1cccc(S)c1 368, Br-H in hydrogen bromide, Br 365; ΔH 723 - 733 = -10 kJ/mol

CC(C)CNS(=O)(=O)c1cccc(CN)c1 + hydrogen bromide, Br -> CC(C)CBr + NCc1cccc(S(N)(=O)=O)c1; broken C-N in CC(C)CNS(=O)(=O)c1cccc(CN)c1 380, Br-H in hydrogen bromide, Br 365; formed C-Br in CC(C)CBr 300, N-H in NCc1cccc(S(N)(=O)=O)c1 444; ΔH 745 - 744 = 1 kJ/mol

CC1CCN(CO)CC1 + methane, C -> CCC1CCN(CO)CC1 + hydrogen, [H][H]; broken C-H in CC1CCN(CO)CC1 427, C-H in methane, C 438; formed C-C in CCC1CCN(CO)CC1 375, H-H in hydrogen, [H][H] 435; ΔH 865 - 810 = 55 kJ/mol

N=C(CCl)OCC(=O)O + methane, C -> COCC(=O)O + N=CCCl; broken O-C in N=C(CCl)OCC(=O)O 426, C-H in methane, C 438; formed O-C in COCC(=O)O 354, C-H in N=CCCl 411; ΔH 864 - 765 = 99 kJ/mol